Enthalpies of homolysis (calculated, gas phase, 298.15 K, ±0.4 kcal/mol):

CC(CN)B(O)O

bond	radicals formed	enthalpy of homolysis (kcal/mol)
C-C	C[CH]B(O)O + [CH2]N	79.3
C-C	[CH3] (methyl radical) + NC[CH]B(O)O	83.1
C-N	[CH2]C(C)B(O)O + [NH2] (amino radical)	90.0
C-H	C[C](CN)B(O)O + [H] (hydrogen atom)	91.2
C-H	CC([CH]N)B(O)O + [H] (hydrogen atom)	93.6
N-H	CC(C[NH])B(O)O + [H] (hydrogen atom)	100.8
C-H	[CH2]C(CN)B(O)O + [H] (hydrogen atom)	100.9
C-B	C[CH]CN + O[B]O	105.3
O-H	CC(CN)B([O])O + [H] (hydrogen atom)	114.8
B-O	CC([B]O)CN + [OH] (hydroxyl radical)	149.9

CC(CN)C(C)(C)C

bond	radicals formed	enthalpy of homolysis (kcal/mol)
C-C	C[CH]C(C)(C)C + [CH2]N	78.6
C-C	C[CH]CN + C[C](C)C (tert-butyl radical)	82.5
C-N	[CH2]C(C)C(C)(C)C + [NH2] (amino radical)	84.5
C-C	C[C](C)C(C)CN + [CH3] (methyl radical)	85.1
C-C	[CH3] (methyl radical) + CC(C)(C)[CH]CN	87.0
C-H	CC([CH]N)C(C)(C)C + [H] (hydrogen atom)	91.6
C-H	C[C](CN)C(C)(C)C + [H] (hydrogen atom)	97.1
N-H	CC(C[NH])C(C)(C)C + [H] (hydrogen atom)	99.1
C-H	[CH2]C(CN)C(C)(C)C + [H] (hydrogen atom)	100.6
C-H	[CH2]C(C)(C)C(C)CN + [H] (hydrogen atom)	101.7

CC(CN)C(N)=O

bond	radicals formed	enthalpy of homolysis (kcal/mol)
C-C	C[CH]C(N)=O + [CH2]N	77.7
C-C	[CH3] (methyl radical) + NC[CH]C(N)=O	85.2
C-C	C[CH]CN + N[C]=O	88.5
C-N	[CH2]C(C)C(N)=O + [NH2] (amino radical)	88.7
C-H	C[C](CN)C(N)=O + [H] (hydrogen atom)	92.2
C-H	CC([CH]N)C(N)=O + [H] (hydrogen atom)	92.7
N-H	CC(C[NH])C(N)=O + [H] (hydrogen atom)	99.9
C-N	CC([C]=O)CN + [NH2] (amino radical)	100.1
C-H	[CH2]C(CN)C(N)=O + [H] (hydrogen atom)	101.8
N-H	CC(CN)C([NH])=O + [H] (hydrogen atom)	113.2

CC(CN)C1CO1

bond	radicals formed	enthalpy of homolysis (kcal/mol)
C-C	C[CH]C1CO1 + [CH2]N	79.0
C-N	[CH2]C(C)C1CO1 + [NH2] (amino radical)	85.9
C-C	[CH3] (methyl radical) + NC[CH]C1CO1	86.5
C-H	CC([CH]N)C1CO1 + [H] (hydrogen atom)	91.7
C-C	C[CH]CN + [CH]1CO1	95.7
C-H	C[C](CN)C1CO1 + [H] (hydrogen atom)	96.0
N-H	CC(C[NH])C1CO1 + [H] (hydrogen atom)	99.4
C-H	[CH2]C(CN)C1CO1 + [H] (hydrogen atom)	101.9
C-H	CC(CN)[C]1CO1 + [H] (hydrogen atom)	102.5
C-H	CC(CN)C1[CH]O1 + [H] (hydrogen atom)	103.8

CC(CN)CC#N

bond	radicals formed	enthalpy of homolysis (kcal/mol)
C-C	C[CH]CC#N + [CH2]N	83.6
C-C	C[CH]CN + [CH2]C#N	84.2
C-N	[CH2]C(C)CC#N + [NH2] (amino radical)	87.1
C-C	[CH3] (methyl radical) + N#CC[CH]CN	91.2
C-H	CC([CH]N)CC#N + [H] (hydrogen atom)	92.6
C-H	CC([CH]C#N)CN + [H] (hydrogen atom)	93.5
C-H	C[C](CN)CC#N + [H] (hydrogen atom)	98.5
N-H	CC(C[NH])CC#N + [H] (hydrogen atom)	99.8
C-H	[CH2]C(CN)CC#N + [H] (hydrogen atom)	102.3
C-C	[CH2]C(C)CN + [C]#N	123.0

CC(CN)CC(=O)O

bond	radicals formed	enthalpy of homolysis (kcal/mol)
C-C	C[CH]CC(=O)O + [CH2]N	82.0
C-C	C[CH]CN + [CH2]C(=O)O	86.2
C-N	[CH2]C(C)CC(=O)O + [NH2] (amino radical)	86.8
C-C	[CH3] (methyl radical) + NC[CH]CC(=O)O	88.4
C-H	CC([CH]N)CC(=O)O + [H] (hydrogen atom)	92.7
C-C	[CH2]C(C)CN + O=[C]O	94.2
C-H	CC([CH]C(=O)O)CN + [H] (hydrogen atom)	95.8
C-H	C[C](CN)CC(=O)O + [H] (hydrogen atom)	96.1
N-H	CC(C[NH])CC(=O)O + [H] (hydrogen atom)	100.1
C-H	[CH2]C(CN)CC(=O)O + [H] (hydrogen atom)	102.0
O-H	CC(CN)CC([O])=O + [H] (hydrogen atom)	109.2
C-O	CC(CN)C[C]=O + [OH] (hydroxyl radical)	109.4